A distorted molecule, calculated positions (bohr), relaxed positions (bohr), forces (hartree/bohr, ±0.00018) and work on the way back, half of force times distance (hartree). Atoms in the order of the SMILES, hydrogens last

# NC(=O)c1ccc(N[N+](=O)[O-])cc1

20
positions, relaxed positions, forces, work
N -3.316 -2.117 -5.859 -2.767 -2.021 -5.970 0.2679 -0.0395 -0.0321 0.0734
C -3.809 -1.160 -3.773 -3.809 -1.160 -3.773 -0.0717 0.0367 0.0825 0.0000
O -6.074 -0.864 -3.523 -6.074 -0.864 -3.523 -0.0401 0.0244 0.0415 0.0000
C -2.006 -0.656 -1.657 -2.006 -0.656 -1.657 0.0073 -0.0022 -0.0080 0.0000
C 0.404 -1.716 -1.536 0.404 -1.716 -1.536 -0.0005 -0.0003 -0.0007 0.0000
C 1.993 -1.218 0.489 1.993 -1.218 0.489 0.0003 -0.0003 0.0004 0.0000
C 1.179 0.412 2.384 1.179 0.412 2.384 0.0002 -0.0001 0.0005 0.0000
N 2.691 0.902 4.539 2.691 0.902 4.539 0.0002 0.0001 -0.0004 0.0000
N 5.092 1.961 4.259 5.092 1.961 4.259 -0.0004 -0.0002 0.0006 0.0000
O 5.855 3.112 6.100 5.855 3.112 6.100 0.0000 0.0001 -0.0001 0.0000
O 6.218 1.576 2.303 6.218 1.576 2.303 0.0003 0.0000 -0.0004 0.0000
C -1.230 1.469 2.292 -1.230 1.469 2.292 0.0004 -0.0007 -0.0005 0.0000
C -2.824 0.910 0.292 -2.824 0.910 0.292 -0.0025 0.0006 -0.0015 0.0000
H -0.938 -1.697 -6.344 -0.938 -1.697 -6.344 -0.0869 -0.0241 0.0168 0.0000
H -3.949 -2.143 -7.450 -3.949 -2.143 -7.450 -0.0739 0.0053 -0.0978 0.0000
H 1.033 -3.017 -2.980 1.033 -3.017 -2.980 0.0001 0.0004 -0.0004 0.0000
H 3.835 -2.081 0.605 3.835 -2.081 0.605 -0.0002 0.0001 0.0000 0.0000
H 1.846 1.811 5.987 1.846 1.811 5.987 -0.0002 0.0001 0.0001 0.0000
H -1.848 2.727 3.781 -1.848 2.727 3.781 -0.0002 0.0000 -0.0001 0.0000
H -4.708 1.692 0.196 -4.708 1.692 0.196 -0.0001 -0.0004 -0.0003 0.0000

Sum of the work: 0.0734 hartree. Energy above the relaxed shape: 0.0921 hartree